Calculated binding of pairs of molecules (isolated molecules, best geometry found, against the relaxed molecules far apart, from a machine-learned potential, ±0.004 eV):

pair                                               energy gained on contact (eV)  closest contact
benzonitrile (N#Cc1ccccc1) with acrolein (C=CC=O)  0.130                          H···O 2.60 Å
FC=C=CS with fluoromethane (CF)                    0.152                          H···F 2.46 Å
water (O) with fluoromethane (CF)                  0.175                          H···F 2.00 Å
NC[C@@H](O)Cl with chlorobenzene (Clc1ccccc1)      0.213                          H···C 2.73 Å
C[C@@H](F)P(C)C with aniline (Nc1ccccc1)           0.217                          F···H 2.15 Å
cyanide ([C-]#N) with methanol (CO)                0.744                          N···H 1.76 Å